Calculated bonds broken and formed (gas phase, 298.15 K, bond dissociation enthalpies in kcal/mol, from a machine-learned potential, ±0.6 kcal/mol):

C=CC(CC#N)NC=CCO + F -> N#CCF + C=CCNC=CCO; broken C-C in C=CC(CC#N)NC=CCO 61.6, F-H in F 136.3; formed C-F in N#CCF 98.7, C-H in C=CCNC=CCO 78.8; ΔH 197.9 - 177.5 = 20.4 kcal/mol

C=CC(CC(=O)O)NC=Cc1ccc(OC)cc1 + O -> C=CC(CO)NC=Cc1ccc(OC)cc1 + O=CO; broken C-C in C=CC(CC(=O)O)NC=Cc1ccc(OC)cc1 94.4, O-H in O 118.6; formed C-O in C=CC(CO)NC=Cc1ccc(OC)cc1 96.9, C-H in O=CO 98.4; ΔH 213.0 - 195.3 = 17.7 kcal/mol